Computed conformers (gas phase, atoms numbered as in the SMILES, hydrogens last, ±0.4 kJ/mol)

c1cncc(O[C@@H](/N=N/[C@@H]2Cc3ncnnc3N2)N2CCCC2)c1

conformer: shape, energy above the lowest (kJ/mol)
1: C4-C5-O6-C7 -9°; C5-O6-C7-N8 84°; O6-C7-N8-N9 -126°; N8-N9-C10-C11 117°; O6-C7-N19-C20 -54°, 0.00
2: C4-C5-O6-C7 175°; C5-O6-C7-N8 81°; O6-C7-N8-N9 -126°; N8-N9-C10-C11 114°; O6-C7-N19-C20 -53°, 0.16
3: C4-C5-O6-C7 170°; C5-O6-C7-N8 87°; O6-C7-N8-N9 -120°; N8-N9-C10-C11 118°; O6-C7-N19-C20 71°, 0.23
4: C4-C5-O6-C7 -124°; C5-O6-C7-N8 64°; O6-C7-N8-N9 -103°; N8-N9-C10-C11 -113°; O6-C7-N19-C20 -53°, 4.00
5: C4-C5-O6-C7 8°; C5-O6-C7-N8 70°; O6-C7-N8-N9 -133°; N8-N9-C10-C11 -114°; O6-C7-N19-C20 -56°, 16.89

c1cncc(O[C@@H](/N=N/[C@H]2Cc3ncnnc3N2)N2CCCC2)c1

1: C4-C5-O6-C7 -171°; C5-O6-C7-N8 -63°; O6-C7-N8-N9 -82°; N8-N9-C10-C11 -108°; O6-C7-N19-C20 59°, 0.00
2: C4-C5-O6-C7 2°; C5-O6-C7-N8 76°; O6-C7-N8-N9 -124°; N8-N9-C10-C11 121°; O6-C7-N19-C20 -52°, 0.80
3: C4-C5-O6-C7 -1°; C5-O6-C7-N8 67°; O6-C7-N8-N9 19°; N8-N9-C10-C11 125°; O6-C7-N19-C20 -57°, 4.46
4: C4-C5-O6-C7 1°; C5-O6-C7-N8 76°; O6-C7-N8-N9 -126°; N8-N9-C10-C11 114°; O6-C7-N19-C20 -52°, 6.49
5: C4-C5-O6-C7 3°; C5-O6-C7-N8 166°; O6-C7-N8-N9 -140°; N8-N9-C10-C11 116°; O6-C7-N19-C20 171°, 10.06

c1cncc(O[C@@H]2CCCCSCC2)c1

1: C4-C5-O6-C7 -179°; C5-O6-C7-C8 -158°, 0.00
2: C4-C5-O6-C7 -6°; C5-O6-C7-C8 -76°, 1.37
3: C4-C5-O6-C7 174°; C5-O6-C7-C8 -76°, 1.49
4: C4-C5-O6-C7 169°; C5-O6-C7-C8 -66°, 3.69
5: C4-C5-O6-C7 -179°; C5-O6-C7-C8 -77°, 4.19

c1cncc(O[C@@H]2CCCS[C@@H]3CCC[C@@H]23)c1

1: C4-C5-O6-C7 -2°; C5-O6-C7-C8 -75°, 0.00
2: C4-C5-O6-C7 -180°; C5-O6-C7-C8 -78°, 0.37
3: C4-C5-O6-C7 -2°; C5-O6-C7-C8 -78°, 2.39
4: C4-C5-O6-C7 -4°; C5-O6-C7-C8 -76°, 2.82
5: C4-C5-O6-C7 119°; C5-O6-C7-C8 -75°, 6.67

c1cncc(O[C@@H]2COC[C@H](Cn3cccn3)C2)c1

1: C4-C5-O6-C7 0°; C5-O6-C7-C8 -162°; C10-C11-C12-N13 179°; C11-C12-N13-C14 109°; O6 on C7 equatorial; C12 on C11 equatorial, 0.00
2: C4-C5-O6-C7 -178°; C5-O6-C7-C8 -81°; C10-C11-C12-N13 61°; C11-C12-N13-C14 -112°; O6 on C7 equatorial; C12 on C11 equatorial, 0.44
3: C4-C5-O6-C7 177°; C5-O6-C7-C8 -78°; C10-C11-C12-N13 59°; C11-C12-N13-C14 79°; O6 on C7 equatorial; C12 on C11 equatorial, 1.18
4: C4-C5-O6-C7 -177°; C5-O6-C7-C8 -162°; C10-C11-C12-N13 -69°; C11-C12-N13-C14 -98°; O6 on C7 equatorial; C12 on C11 equatorial, 1.69
5: C4-C5-O6-C7 -175°; C5-O6-C7-C8 -163°; C10-C11-C12-N13 59°; C11-C12-N13-C14 77°; O6 on C7 equatorial; C12 on C11 equatorial, 1.84

c1cncc(OCC2CC2)c1

1: C4-C5-O6-C7 -2°; C5-O6-C7-C8 -178°; O6-C7-C8-C9 -151°, 0.00
2: C4-C5-O6-C7 178°; C5-O6-C7-C8 -178°; O6-C7-C8-C9 -83°, 0.19
3: C4-C5-O6-C7 180°; C5-O6-C7-C8 180°; O6-C7-C8-C9 36°, 2.67
4: C4-C5-O6-C7 0°; C5-O6-C7-C8 180°; O6-C7-C8-C9 -36°, 2.77
5: C4-C5-O6-C7 1°; C5-O6-C7-C8 78°; O6-C7-C8-C9 149°, 3.23